# Enthalpies of isomers, computed (gas phase, 298.15 K, machine-learned potential, ±1.4 kJ/mol)

## C13H20N4S

| isomer | relative enthalpy (kJ/mol) |
| --- | --- |
| CN(c1nccnn1)[C@]12CCCCC[C@H]1SCC2 | 0 |
| CN(c1nccnn1)[C@]12CCCCC[C@@H]1SCC2 | 10 |

## C7H13NSi

| isomer | relative enthalpy (kJ/mol) |
| --- | --- |
| C[Si](C)(C)[C@H]1C[C@H]1C#N | 0 |
| CC#C/C=C\N(C)C[SiH3] | 278 |